# Enthalpies of isomers (calculated, gas phase, 298.15 K)

## C8H16N2O3 (±2 kJ/mol)

isomer	ΔH relative to the lowest isomer listed (kJ/mol)
COC(=O)[C@H]1CN(N(C)C)CCO1	137
COC(=O)N1CCO[C@H](N(C)C)C1	0
CC(C)(C)[C@H]1CN([N+](=O)[O-])CCO1	275

## C12H15NO (±1 kJ/mol)

isomer	ΔH relative to the lowest isomer listed (kJ/mol)
C=C[C@H](CO)N/C=C\c1ccccc1	0
C=C[C@H](CO)N/C=C/c1ccccc1	0

## C6H8N2O (±0.8 kJ/mol)

isomer	ΔH relative to the lowest isomer listed (kJ/mol)
C=CC/C(CC#N)=N\O	2
C=CC/C(CC#N)=N/O	0

## C17H24N2OS (±1.3 kJ/mol)

isomer	ΔH relative to the lowest isomer listed (kJ/mol)
CN(C)[C@H]1CC[C@H]2[C@H]3CCCO[C@@]23[C@@H]1Sc1cccnc1	114
CN(C)[C@H]1CC[C@@H]2[C@H]3CCCO[C@]32[C@H]1Sc1cccnc1	21
CN(C)[C@H]1CC[C@@H]2[C@H]3CCCO[C@]32[C@@H]1Sc1cccnc1	0
CN(C)[C@H]1CC[C@H]2[C@@H]3CCCO[C@]32[C@H]1Sc1cccnc1	290

## C5H6O2S (±0.8 kJ/mol)

isomer	ΔH relative to the lowest isomer listed (kJ/mol)
O=CC(C=O)/C=C/S	5
O=CC(C=O)/C=C\S	0

## C5H12O4 (±0.8 kJ/mol)

isomer	ΔH relative to the lowest isomer listed (kJ/mol)
OCC[C@H](O)[C@@H](O)CO	0
OCC[C@H](O)[C@H](O)CO	5

## C11H15FN4O2 (±1.2 kJ/mol)

isomer	ΔH relative to the lowest isomer listed (kJ/mol)
NC(=O)[C@H]1C[C@H]2CCO[C@@H]2[C@@]1(F)Nc1cn[nH]c1	9
NC(=O)[C@H]1C[C@@H]2CCO[C@H]2[C@@]1(F)Nc1cn[nH]c1	11
NC(=O)[C@H]1C[C@H]2CCO[C@@H]2[C@]1(F)Nc1cn[nH]c1	0
NC(=O)[C@H]1C[C@@H]2CCO[C@H]2[C@]1(F)Nc1cn[nH]c1	12

## C8H12O4 (±0.9 kJ/mol)

isomer	ΔH relative to the lowest isomer listed (kJ/mol)
CC(C)[C@H](O)/C=C\C(=O)C(=O)O	7
CC(C)[C@H](O)/C=C/C(=O)C(=O)O	0